Relaxed molecules: calculated positions (pm); atoms in no particular order

F1: at (211.4, -63.0, 399.0)
H2: at (-60.9, 232.1, -333.3)
C3: at (-83.4, 150.2, -267.2)
H4: at (-112.7, -181.7, 50.7)
C5: at (-41.0, -104.4, 25.1)
C6: at (179.6, 8.6, 287.8)
H7: at (-273.5, 78.2, -339.4)
H8: at (-264.9, -103.1, -148.1)
C9: at (-193.1, 68.8, -268.1)
H10: at (85.0, 59.6, 305.4)
C11: at (-75.4, -19.6, -88.1)
F12: at (277.1, 102.3, 273.5)
C13: at (68.7, -94.3, 96.4)
C14: at (-188.5, -28.9, -165.2)
C15: at (176.9, -80.7, 168.4)
S16: at (25.7, 109.0, -141.6)
H17: at (268.9, -132.8, 144.9)

Bonds of each atom but hydrogen, with their lengths:
F1: C6 136.0
C3: H2 107.6, C9 136.6, S16 171.4
C5: H4 108.5, C11 145.6, C13 131.2
C6: F1 136.0, H10 108.9, F12 136.0, C15 149.1
C9: C3 136.6, H7 107.9, C14 142.0
C11: C5 145.6, C14 137.2, S16 172.1
F12: C6 136.0
C13: C5 131.2, C15 130.7
C14: H8 107.9, C9 142.0, C11 137.2
C15: C6 149.1, C13 130.7, H17 108.3
S16: C3 171.4, C11 172.1

Double bonds: C5=C13, C13=C15
Aromatic bonds: C3:C9, C3:S16, C9:C14, C11:C14, C11:S16

SMILES: FC(F)C=C=Cc1cccs1

Atoms in the order of the SMILES: F1, C6, F12, C15, C13, C5, C11, C14, C9, C3, S16

---

H1: at (-203.8, -110.3, 196.3)
H2: at (-327.0, 19.9, 19.8)
C3: at (-251.7, -50.6, -12.0)
H4: at (80.7, 181.9, 19.8)
F5: at (217.4, 217.6, -122.4)
C6: at (-5.4, -53.7, -80.0)
C7: at (-178.6, -128.0, 92.9)
C8: at (160.9, 129.8, -33.0)
H9: at (177.4, -29.9, -180.2)
C10: at (264.2, 87.4, 69.7)
O11: at (380.5, 116.8, 65.4)
C12: at (-107.7, -16.7, 18.8)
H13: at (-148.5, -229.0, 69.6)
C14: at (110.0, 9.1, -105.0)
H15: at (-27.9, -142.5, -138.3)
H16: at (222.6, 23.4, 149.8)
H17: at (-91.6, 74.0, 75.1)
H18: at (-271.4, -99.1, -106.4)

Bonds of each atom but hydrogen, with their lengths:
C3: H2 107.9, C7 149.5, C12 151.1, H18 107.9
F5: C8 137.5
C6: C12 147.0, C14 133.7, H15 108.6
C7: H1 107.9, C3 149.5, C12 151.3, H13 107.9
C8: H4 109.2, F5 137.5, C10 151.7, C14 149.5
C10: C8 151.7, O11 120.0, H16 110.6
O11: C10 120.0
C12: C3 151.1, C6 147.0, C7 151.3, H17 108.0
C14: C6 133.7, C8 149.5, H9 108.3

Double bonds: C6=C14, C10=O11

SMILES: O=C[C@@H](F)/C=C\C1CC1

Atoms in the order of the SMILES: O11, C10, C8, F5, C14, C6, C12, C7, C3

---

C1: at (-240.6, 300.3, -22.9)
H2: at (108.6, 270.0, -173.9)
H3: at (-64.2, 115.0, 29.7)
H4: at (-233.1, 110.6, -148.4)
H5: at (-19.6, -281.3, -114.7)
H6: at (-76.9, 343.5, 129.3)
C7: at (219.8, -332.7, 99.2)
H8: at (314.4, -128.7, -27.4)
C9: at (147.2, -255.4, 18.4)
H10: at (176.4, -418.4, 149.0)
C11: at (1.0, -278.5, -7.6)
C12: at (-53.1, 196.2, -41.9)
H13: at (324.6, -312.6, 116.8)
H14: at (-301.2, 383.6, -57.6)
C15: at (-181.6, 204.3, -128.3)
H16: at (202.7, -157.8, -162.8)
C17: at (162.4, 84.5, -101.7)
H18: at (-28.0, -374.8, 35.2)
O19: at (-184.4, -129.1, -11.9)
H20: at (-295.7, 245.3, 53.3)
C21: at (78.4, 187.6, -110.3)
H22: at (20.8, -74.3, 201.7)
C23: at (-96.3, 330.0, 23.0)
H24: at (-54.4, 414.3, -32.0)
H25: at (-161.6, 256.3, -222.0)
H26: at (-51.4, -224.3, 257.5)
H27: at (-154.3, -80.1, 233.4)
C28: at (-92.5, -174.3, 52.7)
H29: at (256.8, 81.0, -154.9)
C30: at (-68.9, -135.9, 196.1)
O31: at (135.7, -23.4, -21.8)
C32: at (209.2, -140.5, -54.9)

Bonds of each atom but hydrogen, with their lengths:
C1: H14 108.7, C15 154.3, H20 108.9, C23 154.3
C7: C9 133.3, H10 108.2, H13 108.2
C9: C7 133.3, C11 150.3, C32 149.7
C11: H5 109.1, C9 150.3, H18 109.3, C28 152.4
C12: H3 108.8, C15 155.1, C21 148.5, C23 154.9
C15: C1 154.3, H4 108.8, C12 155.1, H25 109.0
C17: C21 133.3, H29 108.4, O31 136.9
O19: C28 121.1
C21: H2 108.4, C12 148.5, C17 133.3
C23: C1 154.3, H6 108.9, C12 154.9, H24 109.0
C28: C11 152.4, O19 121.1, C30 150.3
C30: H22 109.0, H26 109.0, H27 108.6, C28 150.3
O31: C17 136.9, C32 142.2
C32: H8 109.4, C9 149.7, H16 109.5, O31 142.2

Double bonds: C7=C9, C17=C21, O19=C28

SMILES: C=C(CO/C=C\C1CCC1)CC(C)=O

Atoms in the order of the SMILES: C7, C9, C32, O31, C17, C21, C12, C23, C1, C15, C11, C28, C30, O19

---

Br1: at (316.8, -26.9, 164.8)
C2: at (-122.8, 47.8, -109.4)
H3: at (155.4, -335.3, 83.2)
C4: at (-15.1, 48.8, -21.0)
H5: at (69.7, -226.1, -177.3)
H6: at (-307.4, 141.8, -168.9)
H7: at (72.5, 149.7, 147.2)
C8: at (-111.0, 242.5, 88.4)
H9: at (-128.4, -28.0, -186.4)
H10: at (-38.7, -227.1, -36.3)
C11: at (-224.0, 142.7, -100.4)
H12: at (-107.6, 318.5, 165.1)
C13: at (60.1, -199.0, -72.5)
C14: at (171.8, -246.0, 23.6)
C15: at (-10.5, 147.1, 77.9)
H16: at (267.6, -252.7, -27.4)
Cl17: at (-342.6, 358.0, 11.2)
C18: at (-217.0, 239.4, -1.1)
C19: at (157.1, -111.0, 94.2)
C20: at (94.0, -52.9, -33.1)
H21: at (173.9, -16.4, -98.1)
H22: at (86.1, -114.3, 176.4)

Bonds of each atom but hydrogen, with their lengths:
Br1: C19 193.8
C2: C4 139.3, H9 108.2, C11 139.0
C4: C2 139.3, C15 139.5, C20 149.6
C8: H12 108.0, C15 139.0, C18 138.8
C11: C2 139.0, H6 107.9, C18 138.8
C13: H5 108.7, H10 108.9, C14 154.7, C20 155.1
C14: H3 108.6, C13 154.7, H16 108.7, C19 153.1
C15: C4 139.5, H7 108.2, C8 139.0
Cl17: C18 173.2
C18: C8 138.8, C11 138.8, Cl17 173.2
C19: Br1 193.8, C14 153.1, C20 153.5, H22 108.7
C20: C4 149.6, C13 155.1, C19 153.5, H21 109.3

Aromatic bonds: C2:C4, C2:C11, C4:C15, C8:C15, C8:C18, C11:C18

SMILES: Clc1ccc([C@@H]2CC[C@H]2Br)cc1

Atoms in the order of the SMILES: Cl17, C18, C8, C15, C4, C20, C13, C14, C19, Br1, C2, C11